**Bonds broken and formed, calculated (gas phase, 298.15 K, bond dissociation enthalpies in kJ/mol, machine-learned potential, ±2 kJ/mol)**

COCNCC(=O)O + hydrogen sulfide, S → COCS + glycine, NCC(=O)O: ΔH 9 kJ/mol
  broken: C-N in COCNCC(=O)O 354, S-H in hydrogen sulfide, S 380
  formed: C-S in COCS 303, N-H in glycine, NCC(=O)O 422